Calculated vibrations (gas phase, harmonic):

**CCOc1nc2c(o1)CC[C@@H](C[C@@H]1CCc3cccc(F)c3O1)C2, C19H22FNO3**

Frequencies (harmonic, cm-1): 14, 33, 38, 55, 62, 75, 98, 130, 156, 159, 199, 204, 221, 228, 245, 256, 269, 297, 314, 323, 356, 398, 421, 449, 453, 459, 477, 506, 531, 535, 548, 569, 580, 623, 645, 672, 694, 731, 736, 748, 779, 786, 810, 826, 838, 873, 885, 900, 911, 914, 926, 942, 973, 986, 1003, 1007, 1028, 1057, 1075, 1086, 1092, 1097, 1113, 1125, 1130, 1144, 1155, 1173, 1178, 1195, 1208, 1219, 1232, 1235, 1259, 1266, 1275, 1276, 1290, 1295, 1305, 1339, 1339, 1341, 1361, 1373, 1374, 1375, 1385, 1395, 1400, 1408, 1422, 1431, 1443, 1474, 1482, 1486, 1493, 1494, 1495, 1502, 1506, 1514, 1516, 1526, 1638, 1643, 1666, 1729, 2997, 3005, 3017, 3020, 3030, 3030, 3042, 3044, 3050, 3067, 3074, 3077, 3080, 3082, 3083, 3099, 3126, 3134, 3154, 3176, 3203, 3218
Zero-point energy: 1009.2 kJ/mol
Entropy at 298.15 K (vibrations below 60 cm^-1 counted as 60): 625.9 J/(mol K)
Rotational constants (GHz): 0.408, 0.106, 0.096

**CCOc1nc2c(o1)CC[C@@H](C[C@H]1CCc3cccc(F)c3O1)C2, C19H22FNO3**

Frequencies (harmonic, cm-1): 17, 22, 42, 53, 68, 77, 98, 120, 132, 167, 188, 213, 224, 243, 255, 268, 288, 312, 320, 326, 336, 357, 409, 430, 464, 474, 508, 511, 535, 552, 561, 569, 572, 625, 646, 687, 696, 732, 736, 748, 780, 792, 812, 817, 830, 873, 888, 900, 912, 925, 932, 951, 973, 980, 992, 1005, 1022, 1034, 1061, 1080, 1097, 1101, 1108, 1132, 1133, 1140, 1152, 1177, 1178, 1182, 1190, 1213, 1229, 1236, 1258, 1260, 1272, 1276, 1284, 1296, 1307, 1310, 1338, 1341, 1353, 1367, 1374, 1380, 1389, 1394, 1404, 1408, 1426, 1432, 1452, 1478, 1484, 1489, 1493, 1495, 1499, 1508, 1509, 1514, 1526, 1530, 1638, 1642, 1666, 1725, 2990, 3017, 3027, 3030, 3031, 3043, 3043, 3054, 3063, 3066, 3074, 3076, 3082, 3084, 3094, 3100, 3108, 3135, 3143, 3176, 3203, 3218
Zero-point energy: 1009.5 kJ/mol
Entropy at 298.15 K (vibrations below 60 cm^-1 counted as 60): 623.9 J/(mol K)
Rotational constants (GHz): 0.778, 0.085, 0.081